## Electron affinities of radicals (calculated, gas phase, 298.15 K, from a machine-learned potential, ±0.7 kcal/mol)

| radical | anion | electron affinity (kcal/mol) |
| --- | --- | --- |
| COc1nnnc(OC(F)(F)F)c1C(OC)B([O])O | COc1nnnc(OC(F)(F)F)c1C(OC)B([O-])O | 84.9 |